Computed bonds broken and formed (isolated molecules, 298.15 K, bond dissociation enthalpies in kJ/mol, ±2 kJ/mol)

CSC(N)C(=O)NC[N+](=O)[O-] + hydrogen ([H][H]) -> methanethiol (CS) + NCC(=O)NC[N+](=O)[O-]
Broken: S-C in CSC(N)C(=O)NC[N+](=O)[O-] 232, H-H in hydrogen ([H][H]) 435
Formed: S-H in methanethiol (CS) 360, C-H in NCC(=O)NC[N+](=O)[O-] 344
ΔH = 667 - 704 = -37 kJ/mol

CSC(N)C(=O)NCc1ccccc1 + hydrogen fluoride (F) -> fluorobenzene (Fc1ccccc1) + CNC(=O)C(N)SC
Broken: C-C in CSC(N)C(=O)NCc1ccccc1 408, F-H in hydrogen fluoride (F) 570
Formed: C-F in fluorobenzene (Fc1ccccc1) 530, C-H in CNC(=O)C(N)SC 394
ΔH = 978 - 924 = 54 kJ/mol

CSCNC(=O)C(N)C(=O)O + chloromethane (CCl) -> CSCNC(=O)C(C)N + O=C(O)Cl
Broken: C-C in CSCNC(=O)C(N)C(=O)O 327, C-Cl in chloromethane (CCl) 350
Formed: C-C in CSCNC(=O)C(C)N 309, C-Cl in O=C(O)Cl 352
ΔH = 677 - 661 = 16 kJ/mol